**Conformers, computed (isolated molecules, atoms numbered as in the SMILES, hydrogens last, machine-learned potential, ±0.004 eV)**

CCCC=C=COC:

conformer	shape	relative energy (eV)
1	C1-C2-C3-C4 -65°; C2-C3-C4-C5 121°; C5-C6-O7-C8 1°	0.000
2	C1-C2-C3-C4 -179°; C2-C3-C4-C5 -116°; C5-C6-O7-C8 -1°	0.009
3	C1-C2-C3-C4 -66°; C2-C3-C4-C5 118°; C5-C6-O7-C8 -1°	0.013
4	C1-C2-C3-C4 -64°; C2-C3-C4-C5 -110°; C5-C6-O7-C8 0°	0.033

CN(C)/C=C\C1CC1:

conformer	shape	relative energy (eV)
1	C1-N2-C4-C5 -159°; C4-C5-C6-C7 157°	0.000
2	C1-N2-C4-C5 -37°; C4-C5-C6-C7 -48°	0.037
3	C1-N2-C4-C5 97°; C4-C5-C6-C7 -76°	0.118

CC(C)CC(=O)O/N=C/c1ccc(C#N)cc1:

conformer	shape	relative energy (eV)
1	C1-C2-C4-C5 170°; C2-C4-C5-O6 -20°; C4-C5-O7-N8 177°; C5-O7-N8-C9 179°; N8-C9-C10-C11 1°	0.000
2	C1-C2-C4-C5 66°; C2-C4-C5-O6 36°; C4-C5-O7-N8 -177°; C5-O7-N8-C9 -177°; N8-C9-C10-C11 -179°	0.003
3	C1-C2-C4-C5 58°; C2-C4-C5-O6 -107°; C4-C5-O7-N8 -177°; C5-O7-N8-C9 -178°; N8-C9-C10-C11 -2°	0.020
4	C1-C2-C4-C5 -167°; C2-C4-C5-O6 6°; C4-C5-O7-N8 -1°; C5-O7-N8-C9 -179°; N8-C9-C10-C11 180°	0.032

C=NC[S@](C)=O:

conformer	shape	relative energy (eV)
1	C1-N2-C3-S4 83°; N2-C3-S4-C5 57°	0.000
2	C1-N2-C3-S4 -112°; N2-C3-S4-C5 -65°	0.064
3	C1-N2-C3-S4 -93°; N2-C3-S4-C5 -180°	0.069
4	C1-N2-C3-S4 123°; N2-C3-S4-C5 -173°	0.186

C/C(=C/c1ccc(C)cc1)c1ccncc1:

conformer	shape	relative energy (eV)
1	C2-C3-C4-C5 -147°; C1-C2-C11-C12 -123°	0.000
2	C2-C3-C4-C5 141°; C1-C2-C11-C12 -51°	0.001

CC(C)(C)/C(COC(F)(F)F)=N/O:

conformer	shape	relative energy (eV)
1	C1-C2-C5-C6 173°; C2-C5-C6-O7 -97°; C5-C6-O7-C8 178°; C6-O7-C8-F9 59°; C5-N12-O13-H25 179°	0.000
2	C1-C2-C5-C6 -45°; C2-C5-C6-O7 -35°; C5-C6-O7-C8 -176°; C6-O7-C8-F9 -59°; C5-N12-O13-H25 -178°	0.024
3	C1-C2-C5-C6 169°; C2-C5-C6-O7 -78°; C5-C6-O7-C8 -79°; C6-O7-C8-F9 -174°; C5-N12-O13-H25 -178°	0.045
4	C1-C2-C5-C6 -180°; C2-C5-C6-O7 -128°; C5-C6-O7-C8 74°; C6-O7-C8-F9 54°; C5-N12-O13-H25 179°	0.084